**Electron affinities of radicals (calculated, isolated molecules, 298.15 K, machine-learned potential, ±0.03 eV)**

radical,anion,electron affinity (eV)
[NH]C(=O)c1cccc(NC(=O)CC=O)c1,[NH-]C(=O)c1cccc(NC(=O)CC=O)c1,3.248
NC(=O)c1cccc([N]C(=O)CC=O)c1,NC(=O)c1cccc([N-]C(=O)CC=O)c1,3.350
NC(=O)c1cccc(NC(=O)[CH]C=O)c1,NC(=O)c1cccc(NC(=O)[CH-]C=O)c1,3.426
[NH]C(=O)c1cccc(NC(=O)CCl)c1,[NH-]C(=O)c1cccc(NC(=O)CCl)c1,3.253
NC(=O)c1cccc([N]C(=O)CCl)c1,NC(=O)c1cccc([N-]C(=O)CCl)c1,3.361
NC(=O)c1cccc(NC(=O)[CH]Cl)c1,NC(=O)c1cccc(NC(=O)[CH-]Cl)c1,2.345
[NH]C(=O)c1cccc(NC(=O)C[N+](=O)[O-])c1,[NH-]C(=O)c1cccc(NC(=O)C[N+](=O)[O-])c1,3.312
NC(=O)c1cccc([N]C(=O)C[N+](=O)[O-])c1,NC(=O)c1cccc([N-]C(=O)C[N+](=O)[O-])c1,3.592
N[CH]C(=O)Nc1cccc(-c2ccccc2)c1,N[CH-]C(=O)Nc1cccc(-c2ccccc2)c1,1.313
NCC(=O)[N]c1cccc(-c2ccccc2)c1,NCC(=O)[N-]c1cccc(-c2ccccc2)c1,2.912
N[CH]C(=O)Nc1cccc(Br)c1,N[CH-]C(=O)Nc1cccc(Br)c1,1.520
NCC(=O)[N]c1cccc(Br)c1,NCC(=O)[N-]c1cccc(Br)c1,3.103
N[CH]C(=O)Nc1cccc(C2CC2)c1,N[CH-]C(=O)Nc1cccc(C2CC2)c1,1.250
NCC(=O)[N]c1cccc(C2CC2)c1,NCC(=O)[N-]c1cccc(C2CC2)c1,2.751